**Calculated reaction energies (gas phase, 298.15 K, machine-learned potential, ±0.6 kcal/mol)**

{"reaction": "C=CCOc1cn[nH]n1 + BrBr (bromine) → BrCC(Br)COc1cn[nH]n1", "type": "addition of bromine to the C=C bond", "heat_of_reaction_kcal_per_mol": -29.5}
{"reaction": "C=CCOc1cn[nH]n1 + Cl (hydrogen chloride) → ClCCCOc1cn[nH]n1", "type": "addition of hydrogen chloride to the C=C bond", "heat_of_reaction_kcal_per_mol": -16.5}